Calculated geometry (gas phase, Å, at the energy minimum):

17
C7H7N3
C 2.114 -1.141 0.042
C 1.047 0.422 -1.222
C -0.047 0.489 -0.362
H -1.136 1.752 -1.679
C 1.064 -1.160 0.964
H -2.697 0.075 -0.898
H -3.206 1.501 -0.308
C -1.190 1.430 -0.633
H -0.871 -0.329 1.445
H 1.066 1.036 -2.115
C -0.036 -0.332 0.759
H -1.062 2.325 -0.021
N 1.197 -2.719 3.030
N 2.110 -0.366 -1.037
N -2.461 0.821 -0.258
H 2.975 -1.779 0.188
C 1.133 -2.023 2.107

Structure: N#Cc1cncc(CN)c1

22
C7H12O2S
H -0.960 -2.465 2.730
H 2.067 -0.409 -2.972
C -1.195 -1.305 0.959
C 1.751 0.199 -2.129
H -0.477 2.874 -1.608
C 0.046 2.420 -0.776
O 0.342 0.549 0.635
S -0.028 -0.036 -1.978
H 0.444 -0.743 2.162
H 2.253 -0.145 -1.229
H -0.585 -3.713 0.708
C 0.966 3.099 -0.095
H 1.495 2.653 0.733
C -0.339 1.001 -0.513
H -1.772 -1.150 0.059
H 1.995 1.241 -2.318
C -0.147 -0.543 1.278
H 1.196 4.122 -0.357
O -1.447 -3.705 1.130
H -1.420 0.932 -0.360
H -2.614 -2.411 2.120
C -1.568 -2.466 1.820

Structure: C=C[C@H](O/C=C/CO)SC

22
C7H12O2S
C 0.775 1.548 -0.385
C 1.996 1.522 0.141
H 0.245 2.467 -0.599
H 1.215 -0.855 0.366
C -1.293 0.513 -0.811
O 1.964 -0.787 0.965
H 2.472 2.478 0.306
C -1.517 -0.382 1.796
H -1.653 -2.756 -1.955
O 0.114 0.392 -0.719
H -1.847 -1.332 1.383
H -1.981 -0.233 2.768
S -2.065 0.990 0.765
C -1.859 -0.765 -1.336
C 2.767 0.281 0.492
H 3.359 -0.041 -0.373
H -2.930 -0.744 -1.483
H -0.089 -1.908 -1.453
H 3.469 0.508 1.291
H -0.436 -0.371 1.910
C -1.159 -1.868 -1.589
H -1.549 1.340 -1.482

Structure: C=C[C@H](O/C=C\CO)SC